Conformers (computed, gas phase, atoms numbered as in the SMILES, hydrogens last, ±0.004 eV):

COC(=O)[C@@H]1CC[C@@H]2CCS[C@@H]2C1

{"conformer": "1", "shape": "C1-O2-C3-O4 6°; O2-C3-C5-C6 174°; C3 on C5 axial; C9 on C8 equatorial; S11 on C12 axial", "delta_e_ev": 0.000}
{"conformer": "2", "shape": "C1-O2-C3-O4 1°; O2-C3-C5-C6 -162°; C3 on C5 equatorial; C9 on C8 axial; S11 on C12 equatorial", "delta_e_ev": 0.032}
{"conformer": "3", "shape": "C1-O2-C3-O4 -1°; O2-C3-C5-C6 -83°; C3 on C5 equatorial; C9 on C8 axial; S11 on C12 equatorial", "delta_e_ev": 0.045}
{"conformer": "4", "shape": "C1-O2-C3-O4 0°; O2-C3-C5-C6 60°; C3 on C5 equatorial; C9 on C8 axial; S11 on C12 equatorial", "delta_e_ev": 0.064}
{"conformer": "5", "shape": "C1-O2-C3-O4 -5°; O2-C3-C5-C6 -5°; C3 on C5 axial; C9 on C8 equatorial; S11 on C12 axial", "delta_e_ev": 0.066}

COC(=O)[C@@H]1CC[C@H]2CCS[C@@H]2C1

{"conformer": "1", "shape": "C1-O2-C3-O4 1°; O2-C3-C5-C6 -162°; C3 on C5 equatorial; C9 on C8 equatorial; S11 on C12 equatorial", "delta_e_ev": 0.000}
{"conformer": "2", "shape": "C1-O2-C3-O4 2°; O2-C3-C5-C6 -152°; C3 on C5 equatorial; C9 on C8 equatorial; S11 on C12 equatorial", "delta_e_ev": 0.001}
{"conformer": "3", "shape": "C1-O2-C3-O4 -1°; O2-C3-C5-C6 -79°; C3 on C5 equatorial; C9 on C8 equatorial; S11 on C12 equatorial", "delta_e_ev": 0.010}
{"conformer": "4", "shape": "C1-O2-C3-O4 0°; O2-C3-C5-C6 65°; C3 on C5 equatorial; C9 on C8 equatorial; S11 on C12 equatorial", "delta_e_ev": 0.032}

COC(=O)[C@@H]1CC[C@H]2CCS[C@H]2C1

{"conformer": "1", "shape": "C1-O2-C3-O4 -1°; O2-C3-C5-C6 -68°; C3 on C5 equatorial; C9 on C8 equatorial; S11 on C12 axial", "delta_e_ev": 0.000}
{"conformer": "2", "shape": "C1-O2-C3-O4 0°; O2-C3-C5-C6 64°; C3 on C5 equatorial; C9 on C8 equatorial; S11 on C12 axial", "delta_e_ev": 0.042}
{"conformer": "3", "shape": "C1-O2-C3-O4 2°; O2-C3-C5-C6 -148°", "delta_e_ev": 0.160}
{"conformer": "4", "shape": "C1-O2-C3-O4 -1°; O2-C3-C5-C6 -71°", "delta_e_ev": 0.167}
{"conformer": "5", "shape": "C1-O2-C3-O4 1°; O2-C3-C5-C6 -175°", "delta_e_ev": 0.185}